# Reaction energies (calculated, isolated molecules, 298.15 K, ±0.6 kcal/mol)

| reaction | type | ΔH (kcal/mol) | Gibbs energy of reaction (kcal/mol) | log10 K |
| --- | --- | --- | --- | --- |
| COCCC(=O)C=[N+]=[N-] + O ⇌ COCCC(O)(O)C=[N+]=[N-] | hydration of the carbonyl group | -1.3 | 10.0 | -7.3 |